Conformers (computed, isolated molecules, atoms numbered as in the SMILES, hydrogens last, machine-learned potential, ±0.1 kcal/mol)

NS(=O)(=O)c1cc(CCC[C@@H]2CCS[C@@H]2Cl)cnn1

conformer: shape, ΔE (kcal/mol)
1: H20-N1-S2-O3 172°; N1-S2-C5-C6 151°; C6-C7-C8-C9 98°; C7-C8-C9-C10 -66°; C8-C9-C10-C11 175°, 0.00
2: H20-N1-S2-O3 176°; N1-S2-C5-C6 152°; C6-C7-C8-C9 93°; C7-C8-C9-C10 179°; C8-C9-C10-C11 178°, 0.21
3: H20-N1-S2-O3 -150°; N1-S2-C5-C6 132°; C6-C7-C8-C9 -106°; C7-C8-C9-C10 58°; C8-C9-C10-C11 58°, 2.22
4: H20-N1-S2-O3 -15°; N1-S2-C5-C6 128°; C6-C7-C8-C9 -85°; C7-C8-C9-C10 -180°; C8-C9-C10-C11 178°, 2.24
5: H20-N1-S2-O3 -118°; N1-S2-C5-C6 -130°; C6-C7-C8-C9 85°; C7-C8-C9-C10 -174°; C8-C9-C10-C11 -60°, 3.79

NS(=O)(=O)c1cc(CCC[C@@H]2CCS[C@H]2Cl)cnn1

1: H20-N1-S2-O3 -172°; N1-S2-C5-C6 -151°; C6-C7-C8-C9 96°; C7-C8-C9-C10 176°; C8-C9-C10-C11 55°, 0.00
2: H20-N1-S2-O3 -149°; N1-S2-C5-C6 126°; C6-C7-C8-C9 99°; C7-C8-C9-C10 -63°; C8-C9-C10-C11 179°, 0.94
3: H20-N1-S2-O3 -20°; N1-S2-C5-C6 129°; C6-C7-C8-C9 0°; C7-C8-C9-C10 180°; C8-C9-C10-C11 -176°, 1.96
4: H20-N1-S2-O3 -149°; N1-S2-C5-C6 129°; C6-C7-C8-C9 0°; C7-C8-C9-C10 -179°; C8-C9-C10-C11 178°, 2.05
5: H20-N1-S2-O3 -113°; N1-S2-C5-C6 -130°; C6-C7-C8-C9 51°; C7-C8-C9-C10 74°; C8-C9-C10-C11 -69°, 2.21

NS(=O)(=O)c1cc(CCO)ccc1SCOC(F)(F)F

1: H21-N1-S2-O3 176°; N1-S2-C5-C6 123°; C6-C7-C8-C9 -82°; C7-C8-C9-O10 -63°; C8-C9-O10-H28 64°, 0.00
2: H21-N1-S2-O3 -16°; N1-S2-C5-C6 123°; C6-C7-C8-C9 84°; C7-C8-C9-O10 62°; C8-C9-O10-H28 -72°, 0.26
3: H21-N1-S2-O3 114°; N1-S2-C5-C6 122°; C6-C7-C8-C9 88°; C7-C8-C9-O10 -180°; C8-C9-O10-H28 180°, 1.38
4: H21-N1-S2-O3 -148°; N1-S2-C5-C6 121°; C6-C7-C8-C9 86°; C7-C8-C9-O10 177°; C8-C9-O10-H28 69°, 1.63
5: H21-N1-S2-O3 -16°; N1-S2-C5-C6 121°; C6-C7-C8-C9 86°; C7-C8-C9-O10 -177°; C8-C9-O10-H28 -68°, 1.99

NS(=O)(=O)c1cc(CO)c(O)c(C(=O)O)c1/C=N/O

1: H20-N1-S2-O3 16°; N1-S2-C5-C6 123°; C6-C7-C8-O9 114°; C7-C8-O9-H25 65°; C7-C10-O11-H26 172°; hydrogen bond O11-H···O14 1.59 Å; hydrogen bond O15-H···N18 1.65 Å, 0.00
2: H20-N1-S2-O3 17°; N1-S2-C5-C6 123°; C6-C7-C8-O9 -2°; C7-C8-O9-H25 179°; C7-C10-O11-H26 172°; hydrogen bond O11-H···O14 1.60 Å; hydrogen bond O15-H···N18 1.65 Å, 0.64
3: H20-N1-S2-O3 152°; N1-S2-C5-C6 118°; C6-C7-C8-O9 3°; C7-C8-O9-H25 75°; C7-C10-O11-H26 174°; hydrogen bond O11-H···O14 1.74 Å, 1.04
4: H20-N1-S2-O3 132°; N1-S2-C5-C6 2°; C6-C7-C8-O9 -2°; C7-C8-O9-H25 180°; C7-C10-O11-H26 174°; hydrogen bond O11-H···O14 1.74 Å, 1.95